Computed bonds broken and formed (gas phase, 298.15 K, bond dissociation enthalpies in kJ/mol, from a machine-learned potential, ±1.8 kJ/mol):

CC(C)C(C)O + hydrogen sulfide (S) -> CC(C)C(O)CS + hydrogen ([H][H]); broken C-H in CC(C)C(C)O 425, S-H in hydrogen sulfide (S) 380; formed C-S in CC(C)C(O)CS 321, H-H in hydrogen ([H][H]) 435; ΔH 805 - 756 = 49 kJ/mol